Distorted molecules, computed positions (Å) and forces (eV/Å, ±0.009). Atoms in the order of the SMILES, hydrogens last

**O=[N+]([O-])C[C@H](CO)C(F)F**

Energy above the relaxed shape: 1.005 eV

atom x y z Fx Fy Fz
O1 -2.201 -0.393 1.543 0.192 0.901 -0.598
N2 -1.082 -0.040 1.927 -1.420 -2.623 0.355
O3 -0.664 -0.400 3.004 0.930 0.505 0.954
C4 -0.193 0.646 1.017 0.131 3.149 0.530
C5 -0.349 0.221 -0.390 1.436 0.308 -2.070
C6 0.131 -1.235 -0.569 -1.230 2.093 -0.817
O7 1.487 -1.276 -0.245 1.179 -3.704 0.229
C8 0.480 1.234 -1.350 2.689 -5.739 2.824
F9 0.089 2.410 -1.069 -1.266 3.542 -0.619
F10 0.359 0.807 -2.615 -0.940 0.784 -0.841
H11 0.820 0.607 1.405 -0.016 -0.575 0.012
H12 -0.479 1.721 1.168 0.122 -0.775 -0.410
H13 -1.373 0.313 -0.735 -0.248 -0.099 0.145
H14 -0.554 -1.793 0.027 0.000 -1.012 0.840
H15 -0.112 -1.462 -1.596 0.424 -0.448 -0.500
H16 1.771 -2.282 -0.232 -0.795 3.260 -0.022
H17 1.591 1.116 -1.145 -1.190 0.432 -0.011

**O=C/C=C\c1cccc(-c2ccccc2)c1**

Energy above the relaxed shape: 11.181 eV

atom x y z Fx Fy Fz
O1 3.435 -2.284 -2.056 -0.179 0.222 -1.247
C2 2.931 -1.795 -1.071 2.300 -2.793 0.981
C3 3.033 -2.694 0.182 -5.387 5.211 2.822
C4 2.185 -2.234 1.297 1.531 -1.430 -0.710
C5 1.209 -0.984 1.353 4.658 -3.172 5.801
C6 1.241 -0.221 2.743 2.033 -4.206 -2.874
C7 0.412 0.809 2.906 -2.486 -4.397 -10.379
C8 -0.544 1.057 1.747 5.237 -1.818 2.615
C9 -0.293 0.345 0.584 -8.715 6.260 -1.380
C10 -1.326 0.806 -0.609 3.319 -1.499 0.359
C11 -2.569 1.301 -0.339 -0.229 0.581 4.190
C12 -3.354 1.806 -1.387 -4.152 1.007 5.610
C13 -2.962 1.739 -2.602 4.086 -3.761 -4.011
C14 -1.753 0.956 -2.891 0.734 1.655 1.423
C15 -0.771 0.583 -2.018 -13.074 5.014 4.365
C16 0.319 -0.794 0.400 0.577 9.197 23.719
H17 2.648 -0.745 -1.118 -0.585 0.153 0.746
H18 3.453 -3.660 0.185 0.728 -0.659 -0.252
H19 2.210 -2.879 2.286 -0.069 1.368 -2.050
H20 1.964 -0.667 3.540 -1.339 1.131 -1.615
H21 0.452 1.208 3.724 -0.356 5.112 8.642
H22 -1.012 1.959 1.859 -1.682 1.858 -0.517
H23 -2.917 1.381 0.972 0.879 -0.236 -4.511
H24 -4.406 2.169 -1.152 1.505 -0.319 -0.214
H25 -3.575 1.698 -3.435 -1.364 1.132 -1.367
H26 -1.427 0.953 -3.835 0.417 -0.302 -4.058
H27 0.060 0.257 -1.869 9.778 -3.982 -0.515
H28 0.382 -1.078 -0.319 1.832 -11.325 -25.572

**NC[C@H]1CCC[C@H]1OP(=O)(O)O**

Energy above the relaxed shape: 1.154 eV

atom x y z Fx Fy Fz
N1 1.029 -2.295 -0.282 -0.118 1.524 1.062
C2 1.500 -0.968 0.341 2.126 -2.589 -0.194
C3 0.451 -0.247 1.087 0.732 -1.629 2.118
C4 0.940 1.090 1.622 1.125 -0.149 2.516
C5 -0.182 2.055 1.306 2.896 2.821 -1.438
C6 -1.311 1.207 1.004 -5.396 1.615 -0.006
C7 -0.757 0.036 0.318 -2.141 -0.723 -1.645
O8 -0.421 0.428 -1.030 1.111 0.140 -0.278
P9 -1.117 -0.297 -2.253 3.121 -0.614 -0.432
O10 -2.491 -0.033 -2.306 -4.427 0.979 -0.456
O11 -0.775 -1.810 -2.133 -0.676 0.620 -1.030
O12 -0.300 0.208 -3.539 0.782 -1.377 1.650
H13 1.798 -2.856 -0.615 0.310 0.234 -0.130
H14 0.650 -2.817 0.492 -0.259 -0.323 0.142
H15 1.918 -0.369 -0.447 -0.170 0.364 -0.500
H16 2.387 -1.204 0.991 -0.850 0.331 -0.223
H17 0.113 -0.828 2.001 0.357 0.228 -1.097
H18 1.140 1.052 2.739 -0.698 -0.292 -0.971
H19 1.954 1.328 1.321 -0.093 0.401 -0.899
H20 -0.259 2.847 2.055 -0.437 -0.292 -0.113
H21 0.141 2.565 0.347 -0.498 -0.272 0.960
H22 -2.166 1.705 0.390 1.718 -0.670 0.569
H23 -1.912 1.002 1.913 0.694 -0.703 -0.174
H24 -1.504 -0.768 0.219 0.447 0.014 0.393
H25 -0.133 -1.963 -1.430 1.215 -0.757 0.860
H26 -0.758 0.879 -3.996 -0.870 1.117 -0.681

**N#CC[C@H](C=O)/C=C\CN**

Energy above the relaxed shape: 4.336 eV

atom x y z Fx Fy Fz
N1 0.196 0.416 -2.763 -2.006 -0.376 -2.526
C2 0.940 0.240 -1.925 2.488 2.545 3.376
C3 1.771 0.637 -0.698 2.634 -3.075 -3.958
C4 0.989 0.614 0.449 -2.815 -3.843 7.333
C5 1.861 0.888 1.837 -14.155 -1.518 -1.156
O6 2.932 1.019 1.800 15.326 1.726 -0.705
C7 0.374 -0.828 0.766 -3.460 -0.291 -0.086
C8 -1.045 -1.193 0.657 9.905 2.853 0.682
C9 -1.945 -0.323 0.139 -5.664 5.287 -3.291
N10 -2.489 -0.893 -1.282 -2.365 2.229 1.694
H11 2.600 -0.162 -0.782 -0.926 1.303 1.037
H12 2.222 1.590 -0.570 0.780 1.144 -1.881
H13 0.214 1.337 0.552 -0.649 0.632 -0.585
H14 1.364 0.970 2.825 -1.138 -0.284 -0.306
H15 1.083 -1.586 1.154 -0.446 0.495 -0.422
H16 -1.292 -2.147 0.676 -1.031 -4.300 0.659
H17 -2.874 -0.362 0.831 1.106 0.443 -1.297
H18 -1.617 0.883 0.005 -0.772 -3.432 0.551
H19 -3.337 -0.257 -1.583 1.659 -1.633 1.325
H20 -1.889 -0.582 -2.010 1.527 0.094 -0.442

**CS/C=C/CC(=O)O**

Energy above the relaxed shape: 0.151 eV

atom x y z Fx Fy Fz
C1 -2.668 -2.070 0.759 -0.002 -0.004 -0.005
S2 -2.524 -0.665 -0.361 -0.046 0.038 -0.004
C3 -0.781 -0.537 -0.433 -1.758 3.220 0.029
C4 -0.138 0.626 -0.552 -0.117 0.063 0.018
C5 1.339 0.709 -0.759 0.001 -0.003 0.007
C6 1.995 1.720 0.146 -0.014 0.000 -0.002
O7 1.431 2.562 0.791 -0.003 0.004 0.011
O8 3.337 1.590 0.130 0.029 0.011 0.011
H9 -2.103 -2.917 0.376 -0.005 -0.013 0.007
H10 -2.326 -1.810 1.757 -0.004 0.000 -0.004
H11 -3.721 -2.337 0.796 0.014 0.005 0.005
H12 -0.281 -1.402 -0.443 1.878 -3.298 -0.033
H13 -0.687 1.558 -0.512 0.023 0.002 -0.013
H14 1.821 -0.257 -0.616 0.016 -0.012 -0.001
H15 1.577 1.021 -1.780 -0.001 0.002 -0.010
H16 3.683 2.285 0.705 -0.011 -0.016 -0.014

**CO/C=C\C=N\C(=O)OC**

Energy above the relaxed shape: 4.227 eV

atom x y z Fx Fy Fz
C1 -0.321 -2.179 3.539 4.350 -1.310 -1.000
O2 -0.118 -1.442 2.275 -4.154 0.026 1.030
C3 -1.433 -1.042 1.873 2.717 0.482 -2.140
C4 -1.540 -0.372 0.637 0.356 -0.944 2.135
C5 -0.468 0.007 -0.214 0.751 2.189 0.076
N6 -0.596 0.865 -1.256 -7.714 -3.530 6.663
C7 0.443 0.858 -1.890 11.682 3.121 -8.133
O8 1.522 0.262 -1.964 -1.491 -1.248 1.375
O9 0.481 1.965 -2.775 -7.851 -0.521 3.755
C10 1.385 2.407 -3.523 11.183 -7.405 0.618
H11 0.788 -2.496 3.749 -2.205 0.553 0.108
H12 -0.709 -1.613 4.348 -0.299 0.881 0.380
H13 -0.875 -3.104 3.416 -0.255 0.083 -0.384
H14 -2.234 -1.362 2.571 0.434 0.572 -0.878
H15 -2.447 0.027 0.305 -1.590 0.110 -0.102
H16 0.574 -0.127 0.101 -0.325 -0.855 -0.133
H17 1.295 3.222 -4.009 -1.533 5.737 -2.925
H18 2.516 2.449 -2.874 -2.686 0.508 -1.377
H19 1.854 1.569 -4.258 -1.372 1.551 0.931